Calculated geometry and vibrations (gas phase, Å, at the energy minimum):

**CC(C)CNc1ccccc1, C10H15N**

Frequencies (harmonic, cm-1): 38, 53, 77, 190, 217, 227, 262, 299, 328, 386, 414, 421, 483, 512, 549, 615, 630, 703, 762, 802, 830, 832, 887, 919, 932, 961, 974, 978, 990, 1011, 1048, 1099, 1112, 1162, 1171, 1182, 1200, 1206, 1275, 1295, 1332, 1352, 1364, 1382, 1398, 1409, 1424, 1470, 1492, 1497, 1505, 1511, 1518, 1530, 1548, 1638, 1657, 3022, 3025, 3032, 3042, 3078, 3094, 3100, 3110, 3112, 3163, 3181, 3190, 3204, 3212, 3613
Zero-point energy: 144.7 kcal/mol
Entropy at 298.15 K (vibrations below 60 cm^-1 counted as 60): 430.6 J/(mol K)
Rotational constants (GHz): 2.338, 0.599, 0.551

26
CC(C)CNc1ccccc1
C -0.137 -0.811 1.420
N -0.619 -1.276 0.136
C -0.222 0.699 1.654
H -1.749 -1.295 -2.231
H 1.683 0.015 -4.439
H -2.268 0.710 2.358
H 0.895 -1.143 1.548
H 0.348 1.195 0.864
C 1.214 -0.235 -3.499
H -0.720 -1.324 2.188
H -1.715 2.264 1.735
H -0.688 -0.722 -4.371
H -0.140 0.553 3.810
H 1.908 -0.386 -0.184
C -0.114 -0.649 -3.458
C 0.404 1.040 2.999
H -1.621 -1.318 0.064
C 1.329 -0.465 -1.093
C -0.003 -0.888 -1.048
H 2.956 0.176 -2.318
C 1.924 -0.148 -2.309
H 0.383 2.114 3.181
C -1.663 1.187 1.582
C -0.716 -0.970 -2.252
H -2.113 0.968 0.614
H 1.443 0.710 3.048

**C=C(C)COCOCC#N, C7H11NO2**

Frequencies (harmonic, cm-1): 31, 37, 50, 73, 155, 170, 180, 259, 330, 345, 394, 417, 431, 576, 597, 609, 724, 840, 906, 934, 944, 954, 980, 1001, 1031, 1062, 1080, 1106, 1148, 1204, 1292, 1308, 1329, 1349, 1390, 1392, 1417, 1444, 1457, 1484, 1490, 1499, 1508, 1522, 1708, 2293, 3036, 3048, 3054, 3064, 3099, 3104, 3118, 3134, 3136, 3142, 3232
Zero-point energy: 109.5 kcal/mol
Entropy at 298.15 K (vibrations below 60 cm^-1 counted as 60): 442.0 J/(mol K)
Rotational constants (GHz): 3.569, 0.576, 0.547

21
C=C(C)COCOCC#N
H 1.492 1.512 -0.441
H 1.283 -0.269 -0.580
H 0.328 1.875 2.130
H 1.600 1.164 3.142
C 1.351 1.495 2.138
O 1.493 0.382 1.289
C -1.545 -0.801 -2.225
H -0.942 0.048 -2.545
H -2.153 0.088 0.370
H -2.579 -0.455 -2.181
C 1.017 0.626 -0.018
H -0.809 -0.747 1.172
H -0.669 -3.278 -1.448
C -1.097 -1.290 -0.882
C -0.681 -2.538 -0.659
H -1.472 -1.586 -2.974
N 2.967 3.450 1.439
C 2.260 2.594 1.759
C -1.140 -0.291 0.238
H -0.353 -2.850 0.323
O -0.353 0.872 -0.046

**C#C/C=C\O[C@@H](C=C)B(O)O, C7H9BO3**

Frequencies (harmonic, cm-1): 27, 54, 69, 79, 115, 161, 204, 281, 294, 312, 331, 412, 488, 527, 557, 592, 605, 608, 655, 661, 669, 735, 768, 870, 923, 926, 940, 970, 1021, 1026, 1033, 1066, 1116, 1166, 1220, 1279, 1316, 1334, 1407, 1426, 1452, 1468, 1680, 1691, 2158, 2996, 3156, 3171, 3182, 3215, 3250, 3463, 3806, 3857
Zero-point energy: 95.5 kcal/mol
Entropy at 298.15 K (vibrations below 60 cm^-1 counted as 60): 455.9 J/(mol K)
Rotational constants (GHz): 1.649, 0.672, 0.539

20
C#C/C=C\O[C@@H](C=C)B(O)O
H -2.397 -1.829 0.298
B -1.678 0.806 1.238
O -2.967 0.673 1.642
C -1.370 -1.502 0.193
C 1.914 0.361 -1.822
C -1.205 -0.029 -0.032
H -0.569 -3.419 0.482
C -0.369 -2.374 0.299
H -3.160 1.204 2.418
H 4.265 2.058 0.460
C 3.584 1.571 -0.192
O 0.160 0.341 -0.264
C 2.813 1.015 -0.937
O -0.819 1.619 1.894
H -0.013 -0.460 -2.167
H 2.252 0.106 -2.815
C 0.657 0.045 -1.483
H 0.048 1.607 1.475
H 0.663 -2.066 0.210
H -1.809 0.272 -0.898

**C=C(CO/C=C/[S@@](C)=O)C(F)(F)F, C7H9F3O2S**

Frequencies (harmonic, cm-1): 22, 35, 62, 68, 100, 128, 156, 206, 234, 244, 277, 306, 336, 358, 393, 419, 483, 488, 548, 596, 603, 679, 696, 765, 769, 811, 840, 950, 972, 974, 976, 987, 1026, 1061, 1116, 1162, 1170, 1217, 1220, 1254, 1281, 1329, 1346, 1365, 1450, 1453, 1454, 1470, 1514, 1664, 1724, 3013, 3042, 3054, 3149, 3160, 3180, 3210, 3213, 3279
Zero-point energy: 98.7 kcal/mol
Entropy at 298.15 K (vibrations below 60 cm^-1 counted as 60): 499.5 J/(mol K)
Rotational constants (GHz): 1.784, 0.235, 0.220

22
C=C(CO/C=C/[S@@](C)=O)C(F)(F)F
C -2.780 -1.219 1.405
F -2.662 -0.139 3.891
H -0.267 -0.750 -2.395
C -1.809 -0.362 1.698
H -0.816 1.182 0.603
H 1.209 1.232 -0.528
F -0.522 -0.134 3.644
H -2.851 -1.641 0.416
C -0.069 -0.225 -1.470
H 3.306 -0.756 -2.016
O -0.941 -0.555 -0.497
H 0.242 -0.132 1.137
F -1.679 1.569 3.021
C 3.442 0.294 -2.263
S 1.875 0.931 -2.872
O 1.396 -0.035 -3.887
C -1.682 0.227 3.071
H -3.507 -1.504 2.149
H 4.166 0.413 -3.065
H 3.751 0.869 -1.391
C -0.752 0.098 0.741
C 0.948 0.638 -1.391